Proton affinities of c1nnnc2c1CCN2 (computed, isolated molecules, 298.15 K, ±0.5 kcal/mol)

| ion formed | atom | proton affinity (kcal/mol) |
| --- | --- | --- |
| c1[nH+]nnc2c1CCN2 | N | 226.0 |
| c1n[nH+]nc2c1CCN2 | N | 225.6 |
| c1nn[nH+]c2c1CCN2 | N | 221.9 |
| c1nnnc2c1CC[NH2+]2 | N | 198.3 |